## Bond dissociation enthalpies, calculated (isolated molecules, 298.15 K, some bonds left out, from a machine-learned potential, ±0.02 eV)

### C#CC(N)(C#N)CC

bond	radicals formed	bond dissociation enthalpy (eV)
C-C	[C]#C + CC[C](N)C#N	4.497
C-N	C#C[C](C#N)CC + amino radical ([NH2])	2.947
C-C	C#C[C](N)CC + [C]#N	4.220
C-C	C#C[C](N)C#N + ethyl radical ([CH2]C)	2.841
C-C	C#CC([CH2])(N)C#N + methyl radical ([CH3])	4.048
C-H	[C]#CC(N)(C#N)CC + hydrogen atom ([H])	5.810
N-H	C#CC([NH])(C#N)CC + hydrogen atom ([H])	4.497
C-H	C#CC(N)(C#N)[CH]C + hydrogen atom ([H])	4.377
C-H	C#CC(N)(C#N)C[CH2] + hydrogen atom ([H])	4.412

### C#CCC(C)(N)C#N

bond	radicals formed	bond dissociation enthalpy (eV)
C-C	[C]#C + [CH2]C(C)(N)C#N	5.491
C-C	C#C[CH2] + C[C](N)C#N	2.731
C-C	C#CC[C](N)C#N + methyl radical ([CH3])	3.263
C-N	C#CC[C](C)C#N + amino radical ([NH2])	3.435
C-C	C#CC[C](C)N + [C]#N	4.824
C-H	[C]#CCC(C)(N)C#N + hydrogen atom ([H])	5.796
C-H	C#C[CH]C(C)(N)C#N + hydrogen atom ([H])	3.971
C-H	C#CCC([CH2])(N)C#N + hydrogen atom ([H])	4.499
N-H	C#CCC(C)([NH])C#N + hydrogen atom ([H])	4.501

### C#CCCC(N)(S)C#N

bond	radicals formed	bond dissociation enthalpy (eV)
C-C	[C]#C + [CH2]CC(N)(S)C#N	5.394
C-C	C#C[CH2] + [CH2]C(N)(S)C#N	3.416
C-C	C#CC[CH2] + N#C[C](N)S	3.172
C-N	C#CCC[C](S)C#N + amino radical ([NH2])	3.141
C-S	C#CCC[C](N)C#N + sulfanyl radical ([SH])	2.437
C-C	C#CCC[C](N)S + [C]#N	4.568
C-H	[C]#CCCC(N)(S)C#N + hydrogen atom ([H])	5.788
C-H	C#C[CH]CC(N)(S)C#N + hydrogen atom ([H])	3.907
C-H	C#CC[CH]C(N)(S)C#N + hydrogen atom ([H])	4.321
N-H	C#CCCC([NH])(S)C#N + hydrogen atom ([H])	4.403
S-H	C#CCCC(N)([S])C#N + hydrogen atom ([H])	3.784

### C#CCCC(N)C#N

bond	radicals formed	bond dissociation enthalpy (eV)
C-C	[C]#C + [CH2]CC(N)C#N	5.428
C-C	C#C[CH2] + [CH2]C(N)C#N	3.496
C-C	C#CC[CH2] + N#C[CH]N	3.272
C-N	C#CCC[CH]C#N + amino radical ([NH2])	3.405
C-C	C#CCC[CH]N + [C]#N	4.872
C-H	[C]#CCCC(N)C#N + hydrogen atom ([H])	5.776
C-H	C#C[CH]CC(N)C#N + hydrogen atom ([H])	3.897
C-H	C#CC[CH]C(N)C#N + hydrogen atom ([H])	4.430
C-H	C#CCC[C](N)C#N + hydrogen atom ([H])	3.632
N-H	C#CCCC([NH])C#N + hydrogen atom ([H])	4.441

### C=C(C)C(N)(C#N)CO

bond	radicals formed	bond dissociation enthalpy (eV)
C-C	C=[C]C(N)(C#N)CO + methyl radical ([CH3])	4.377
C-C	C=[C]C + N#C[C](N)CO	3.533
C-N	C=C(C)[C](C#N)CO + amino radical ([NH2])	3.000
C-C	C=C(C)[C](N)CO + [C]#N	4.284
C-C	C=C(C)[C](N)C#N + [CH2]O	2.700
C-O	[CH2]C(N)(C#N)C(=C)C + hydroxyl radical ([OH])	4.183
C-H	[CH]=C(C)C(N)(C#N)CO + hydrogen atom ([H])	4.840
C-H	[CH2]C(=C)C(N)(C#N)CO + hydrogen atom ([H])	3.792
N-H	C=C(C)C([NH])(C#N)CO + hydrogen atom ([H])	4.495
C-H	C=C(C)C(N)(C#N)[CH]O + hydrogen atom ([H])	4.144
O-H	C=C(C)C(N)(C#N)C[O] + hydrogen atom ([H])	4.603

### C=CC(C)(N)C#N

bond	radicals formed	bond dissociation enthalpy (eV)
C-C	vinyl radical ([CH]=C) + C[C](N)C#N	3.611
C-C	C=C[C](N)C#N + methyl radical ([CH3])	2.776
C-N	C=C[C](C)C#N + amino radical ([NH2])	2.852
C-C	C=C[C](C)N + [C]#N	4.147
C-H	[CH]=CC(C)(N)C#N + hydrogen atom ([H])	4.855
C-H	C=[C]C(C)(N)C#N + hydrogen atom ([H])	4.768
C-H	[CH2]C(N)(C#N)C=C + hydrogen atom ([H])	4.489
N-H	C=CC(C)([NH])C#N + hydrogen atom ([H])	4.441

### C=CCC(C)(N)C#N

bond	radicals formed	bond dissociation enthalpy (eV)
C-C	vinyl radical ([CH]=C) + [CH2]C(C)(N)C#N	4.479
C-C	allyl radical ([CH2]C=C) + C[C](N)C#N	2.627
C-C	C=CC[C](N)C#N + methyl radical ([CH3])	3.323
C-N	C=CC[C](C)C#N + amino radical ([NH2])	3.420
C-C	C=CC[C](C)N + [C]#N	4.866
C-H	[CH]=CCC(C)(N)C#N + hydrogen atom ([H])	4.832
C-H	C=[C]CC(C)(N)C#N + hydrogen atom ([H])	4.722
C-H	C=C[CH]C(C)(N)C#N + hydrogen atom ([H])	3.880
C-H	[CH2]C(N)(C#N)CC=C + hydrogen atom ([H])	4.491
N-H	C=CCC(C)([NH])C#N + hydrogen atom ([H])	4.512

### CC#CC(C)(N)C#N

bond	radicals formed	bond dissociation enthalpy (eV)
C-C	methyl radical ([CH3]) + [C]#CC(C)(N)C#N	5.522
C-C	[C]#CC + C[C](N)C#N	4.481
C-C	CC#C[C](N)C#N + methyl radical ([CH3])	2.844
C-N	CC#C[C](C)C#N + amino radical ([NH2])	2.900
C-C	CC#C[C](C)N + [C]#N	4.251
C-H	[CH2]C(N)(C#N)C#CC + hydrogen atom ([H])	4.527
N-H	CC#CC(C)([NH])C#N + hydrogen atom ([H])	4.483